## Calculated conformers (gas phase, atoms numbered as in the SMILES, hydrogens last, from a machine-learned potential, ±0.1 kcal/mol)

### CC[C@H]1O[C@H]1Br

conformer: shape | ΔE (kcal/mol)
1: C1-C2-C3-O4 -160° | 0.00
2: C1-C2-C3-O4 76° | 0.21

### CC[C@H]1O[C@@H]1Br

1: C1-C2-C3-O4 74° | 0.00
2: C1-C2-C3-O4 -164° | 0.24
3: C1-C2-C3-O4 -48° | 0.42

### CC[C@H]1O[C@@H]1C(C)C

1: C1-C2-C3-O4 74°; O4-C5-C6-C7 73° | 0.00
2: C1-C2-C3-O4 -162°; O4-C5-C6-C7 73° | 0.12
3: C1-C2-C3-O4 74°; O4-C5-C6-C7 -51° | 0.80
4: C1-C2-C3-O4 -162°; O4-C5-C6-C7 -170° | 0.85
5: C1-C2-C3-O4 -162°; O4-C5-C6-C7 72° | 1.00

### CC[C@H]1O[C@H]1C1CCC1

1: C1-C2-C3-O4 -162°; O4-C5-C6-C7 166° | 0.00
2: C1-C2-C3-O4 73°; O4-C5-C6-C7 168° | 0.05
3: C1-C2-C3-O4 74°; O4-C5-C6-C7 -79° | 0.37
4: C1-C2-C3-O4 -159°; O4-C5-C6-C7 -78° | 0.44

### CC[C@H]1O[C@H]1C=O

1: C1-C2-C3-O4 78°; O4-C5-C6-O7 -161° | 0.00
2: C1-C2-C3-O4 -157°; O4-C5-C6-O7 -161° | 0.06

### CC[C@H]1O[C@@H]1CC(C)=O

1: C1-C2-C3-O4 75°; O4-C5-C6-C7 77°; C5-C6-C7-C8 -84° | 0.00
2: C1-C2-C3-O4 -162°; O4-C5-C6-C7 -161°; C5-C6-C7-C8 -180° | 0.03
3: C1-C2-C3-O4 76°; O4-C5-C6-C7 -161°; C5-C6-C7-C8 -179° | 0.19
4: C1-C2-C3-O4 74°; O4-C5-C6-C7 -37°; C5-C6-C7-C8 96° | 0.20
5: C1-C2-C3-O4 -164°; O4-C5-C6-C7 -37°; C5-C6-C7-C8 96° | 0.43